Effects of one substituent, computed (gas phase, 298.15 K, ±2 kJ/mol)

Addition of water to the C≡N bond with O

{"substituent": "4-methylphenyl", "molecule": "CCC(N)(C#N)c1ccc(C)cc1", "product": "CCC(N)(C(N)=O)c1ccc(C)cc1", "reaction_enthalpy_kj_per_mol": -77.7}
{"substituent": "H", "molecule": "CCC(N)C#N", "product": "CCC(N)C(N)=O", "reaction_enthalpy_kj_per_mol": -81.6}
{"substituent": "4-aminophenyl", "molecule": "CCC(N)(C#N)c1ccc(N)cc1", "product": "CCC(N)(C(N)=O)c1ccc(N)cc1", "reaction_enthalpy_kj_per_mol": -76.7}
{"substituent": "ethynyl", "molecule": "C#CC(N)(C#N)CC", "product": "C#CC(N)(CC)C(N)=O", "reaction_enthalpy_kj_per_mol": -94.4}
{"substituent": "4-fluorophenyl", "molecule": "CCC(N)(C#N)c1ccc(F)cc1", "product": "CCC(N)(C(N)=O)c1ccc(F)cc1", "reaction_enthalpy_kj_per_mol": -78.9}

Bond dissociation enthalpy

{"substituent": "methylsulfonyl", "molecule": "COC(=O)c1cccnc1S(C)(=O)=O", "product": "COC(=O)c1cc[c]nc1S(C)(=O)=O + [H]", "bond_dissociation_enthalpy_kj_per_mol": 455.4}
{"substituent": "ethyl", "molecule": "CCc1ncccc1C(=O)OC", "product": "CCc1n[c]ccc1C(=O)OC + [H]", "bond_dissociation_enthalpy_kj_per_mol": 447.1}
{"substituent": "carbamoyl", "molecule": "COC(=O)c1cccnc1C(N)=O", "product": "COC(=O)c1cc[c]nc1C(N)=O + [H]", "bond_dissociation_enthalpy_kj_per_mol": 453.7}
{"substituent": "amino", "molecule": "COC(=O)c1cccnc1N", "product": "COC(=O)c1cc[c]nc1N + [H]", "bond_dissociation_enthalpy_kj_per_mol": 446.9}
{"substituent": "dimethylamino", "molecule": "COC(=O)c1cccnc1N(C)C", "product": "COC(=O)c1cc[c]nc1N(C)C + [H]", "bond_dissociation_enthalpy_kj_per_mol": 445.0}

Proton affinity

{"substituent": "mercapto", "molecule": "C#CCNC(=O)OCS", "product": "C#CCNC(=O)[OH+]CS", "proton_affinity_kj_per_mol": 746.5}
{"substituent": "ethyl", "molecule": "C#CCNC(=O)OCCC", "product": "C#CCNC(=O)[OH+]CCC", "proton_affinity_kj_per_mol": 765.5}
{"substituent": "methyl", "molecule": "C#CCNC(=O)OCC", "product": "C#CCNC(=O)[OH+]CC", "proton_affinity_kj_per_mol": 759.3}
{"substituent": "bromo", "molecule": "C#CCNC(=O)OCBr", "product": "C#CCNC(=O)[OH+]CBr", "proton_affinity_kj_per_mol": 721.0}
{"substituent": "benzyl", "molecule": "C#CCNC(=O)OCCc1ccccc1", "product": "C#CCNC(=O)[OH+]CCc1ccccc1", "proton_affinity_kj_per_mol": 793.4}